Geometry of CN[C@@H]1CCC[C@@H](C)C1, C8H17N (computed, gas phase, Å, at the energy minimum):

26
CN[C@@H]1CCC[C@@H](C)C1 C8H17N
H -1.16 2.02 -2.38
H 0.12 0.68 2.72
H -2.25 0.83 -0.87
H 0.38 2.12 -3.23
H -0.81 -0.73 2.24
H 1.33 -1.53 -0.75
N 0.35 0.76 -1.64
H 1.26 -2.19 2.29
C 0.96 -0.43 1.07
H -0.71 0.74 -3.50
C 1.83 -1.33 1.94
H 2.20 -0.79 2.81
C -0.24 0.11 1.85
H 1.23 0.38 -1.97
C -0.32 1.43 -2.74
C -1.13 0.98 0.98
H -0.84 -0.98 -1.86
C -1.61 0.21 -0.25
H -1.99 1.34 1.55
H 1.55 0.43 0.74
H 2.69 -1.70 1.38
C -0.43 -0.33 -1.06
H -0.57 1.86 0.65
H -2.21 -0.64 0.07
H -0.08 -2.06 0.15
C 0.47 -1.18 -0.17

Rotational constants (GHz): 2.630, 1.142, 0.946